Calculated electron affinities of radicals (gas phase, 298.15 K, ±0.019 eV)

| radical | anion | electron affinity (eV) |
| --- | --- | --- |
| ClCC1=CN=C[N]1 | ClCc1cnc[n-]1 | 2.951 |